Bonds broken and formed (calculated, isolated molecules, 298.15 K, bond dissociation enthalpies in kcal/mol, machine-learned potential, ±0.5 kcal/mol)

O=C(C=C[SiH3])Cc1ccc(F)cc1 + hydrogen chloride (Cl) → [SiH3]C=CCl + O=CCc1ccc(F)cc1
Broken: C-C in O=C(C=C[SiH3])Cc1ccc(F)cc1 94.1, Cl-H in hydrogen chloride (Cl) 103.0
Formed: C-Cl in [SiH3]C=CCl 93.2, C-H in O=CCc1ccc(F)cc1 89.4
ΔH = 197.1 - 182.6 = 14.5 kcal/mol

C=CC(O)S + hydrogen ([H][H]) → ethylene (C=C) + OCS
Broken: C-C in C=CC(O)S 94.6, H-H in hydrogen ([H][H]) 104.1
Formed: C-H in ethylene (C=C) 110.5, C-H in OCS 92.9
ΔH = 198.7 - 203.4 = -4.7 kcal/mol

COc1nscc1F + ammonia (N) → NF + COc1ccsn1
Broken: F-C in COc1nscc1F 124.1, N-H in ammonia (N) 107.2
Formed: F-N in NF 69.7, C-H in COc1ccsn1 117.6
ΔH = 231.3 - 187.3 = 44.0 kcal/mol

C=CCC(C)(C)O + hydrogen peroxide (OO) → C=CCC(C)(O)O + methanol (CO)
Broken: C-C in C=CCC(C)(C)O 85.5, O-O in hydrogen peroxide (OO) 50.1
Formed: C-O in C=CCC(C)(O)O 100.3, C-O in methanol (CO) 91.8
ΔH = 135.6 - 192.1 = -56.5 kcal/mol